Computed conformers of COCCC(=O)/C=C(/O)S(C)(=O)=O (isolated molecules, atoms numbered as in the SMILES, hydrogens last, ±0.1 kcal/mol):

conformer,shape,relative energy (kcal/mol)
1,C1-O2-C3-C4 -179°; O2-C3-C4-C5 62°; C3-C4-C5-O6 79°; C4-C5-C7-C8 -153°; C7-C8-O9-H22 -171°; hydrogen bond O9-H···O12 1.88 Å,0.00
2,C1-O2-C3-C4 -179°; O2-C3-C4-C5 179°; C3-C4-C5-O6 2°; C4-C5-C7-C8 155°; C7-C8-O9-H22 172°; hydrogen bond O9-H···O12 1.87 Å,0.20
3,C1-O2-C3-C4 169°; O2-C3-C4-C5 -70°; C3-C4-C5-O6 -92°; C4-C5-C7-C8 -135°; C7-C8-O9-H22 -166°; hydrogen bond O9-H···O12 1.92 Å,0.22